Computed conformers (isolated molecules, atoms numbered as in the SMILES, hydrogens last, ±0.004 eV):

**NCC1=C[C@@H]1CCl**

| conformer | shape | relative energy (eV) |
| --- | --- | --- |
| 1 | H8-N1-C2-C3 -61°; N1-C2-C3-C4 119°; C4-C5-C6-Cl7 -145° | 0.000 |
| 2 | H8-N1-C2-C3 -58°; N1-C2-C3-C4 1°; C4-C5-C6-Cl7 -142° | 0.017 |
| 3 | H8-N1-C2-C3 -57°; N1-C2-C3-C4 2°; C4-C5-C6-Cl7 83° | 0.033 |
| 4 | H8-N1-C2-C3 58°; N1-C2-C3-C4 124°; C4-C5-C6-Cl7 -148° | 0.035 |
| 5 | H8-N1-C2-C3 61°; N1-C2-C3-C4 0°; C4-C5-C6-Cl7 -143° | 0.053 |

**C(=N/C1CCCCC1)/n1cc(O[C@@H]2NC[C@H]3CCNC[C@H]3N2)cn1**

| conformer | shape | relative energy (eV) |
| --- | --- | --- |
| 1 | C1-N2-C3-C4 -151°; N2-C1-N9-C10 -12°; C10-C11-O12-C13 -154°; C11-O12-C13-N14 -79° | 0.000 |
| 2 | C1-N2-C3-C4 -91°; N2-C1-N9-C10 -169°; C10-C11-O12-C13 -156°; C11-O12-C13-N14 -79° | 0.002 |
| 3 | C1-N2-C3-C4 -148°; N2-C1-N9-C10 -16°; C10-C11-O12-C13 172°; C11-O12-C13-N14 -162° | 0.103 |
| 4 | C1-N2-C3-C4 -154°; N2-C1-N9-C10 175°; C10-C11-O12-C13 169°; C11-O12-C13-N14 -160° | 0.105 |
| 5 | C1-N2-C3-C4 -151°; N2-C1-N9-C10 -11°; C10-C11-O12-C13 171°; C11-O12-C13-N14 -167° | 0.163 |

**C(=N\C1CCCCC1)/n1cc(O[C@@H]2NC[C@@H]3CCNC[C@@H]3N2)cn1**

| conformer | shape | relative energy (eV) |
| --- | --- | --- |
| 1 | C1-N2-C3-C4 63°; N2-C1-N9-C10 -1°; C10-C11-O12-C13 16°; C11-O12-C13-N14 -71°; N2 on C3 equatorial; O12 on C13 axial; C17 on C16 equatorial; C20 on C21 axial; C15 on C16 axial; N22 on C21 equatorial | 0.000 |
| 2 | C1-N2-C3-C4 -117°; N2-C1-N9-C10 0°; C10-C11-O12-C13 114°; C11-O12-C13-N14 -70° | 0.080 |
| 3 | C1-N2-C3-C4 -119°; N2-C1-N9-C10 -2°; C10-C11-O12-C13 97°; C11-O12-C13-N14 53° | 0.165 |
| 4 | C1-N2-C3-C4 117°; N2-C1-N9-C10 -2°; C10-C11-O12-C13 -158°; C11-O12-C13-N14 -76° | 0.263 |
| 5 | C1-N2-C3-C4 -115°; N2-C1-N9-C10 2°; C10-C11-O12-C13 127°; C11-O12-C13-N14 -165° | 0.354 |

**C[Si](C)(C)C1([N+](=O)[O-])CCCC1**

| conformer | shape | relative energy (eV) |
| --- | --- | --- |
| 1 | C1-Si2-C5-N6 68°; Si2-C5-N6-O7 91° | 0.000 |
| 2 | C1-Si2-C5-N6 176°; Si2-C5-N6-O7 83° | 0.008 |
| 3 | C1-Si2-C5-N6 -58°; Si2-C5-N6-O7 -12° | 0.052 |

**O=C[C@@H](C[SiH3])B(O)O**

| conformer | shape | relative energy (eV) |
| --- | --- | --- |
| 1 | O1-C2-C3-C4 -178°; C2-C3-C4-Si5 -151°; C2-C3-B6-O7 37°; C3-B6-O7-H16 -6°; C3-B6-O8-H17 -179°; hydrogen bond O7-H···O1 1.98 Å | 0.000 |
| 2 | O1-C2-C3-C4 135°; C2-C3-C4-Si5 71°; C2-C3-B6-O7 129°; C3-B6-O7-H16 -3°; C3-B6-O8-H17 -179° | 0.218 |
| 3 | O1-C2-C3-C4 126°; C2-C3-C4-Si5 62°; C2-C3-B6-O7 6°; C3-B6-O7-H16 179°; C3-B6-O8-H17 -179° | 0.305 |

**ONc1snnc1Cn1cncc1/N=N/[C@@H]1CCC[C@@H]2CCC[C@@H]21**

| conformer | shape | relative energy (eV) |
| --- | --- | --- |
| 1 | H25-O1-N2-C3 -122°; O1-N2-C3-S4 19°; N6-C7-C8-N9 -85°; C7-C8-N9-C10 99°; C12-C13-N14-N15 3°; N15 on C16 equatorial; C21 on C20 equatorial; C23 on C24 axial; hydrogen bond N2-H···N14 2.04 Å | 0.000 |
| 2 | H25-O1-N2-C3 98°; O1-N2-C3-S4 149°; N6-C7-C8-N9 89°; C7-C8-N9-C10 -86°; C12-C13-N14-N15 1°; N15 on C16 equatorial; C21 on C20 equatorial; C23 on C24 axial; hydrogen bond O1-H···N14 1.87 Å | 0.061 |
| 3 | H25-O1-N2-C3 125°; O1-N2-C3-S4 -15°; N6-C7-C8-N9 149°; C7-C8-N9-C10 112°; C12-C13-N14-N15 -18°; N15 on C16 equatorial; C21 on C20 equatorial; C23 on C24 axial | 0.089 |
| 4 | H25-O1-N2-C3 124°; O1-N2-C3-S4 -23°; N6-C7-C8-N9 -164°; C7-C8-N9-C10 -105°; C12-C13-N14-N15 6°; N15 on C16 equatorial; C21 on C20 equatorial; C23 on C24 axial | 0.160 |
| 5 | H25-O1-N2-C3 124°; O1-N2-C3-S4 137°; N6-C7-C8-N9 135°; C7-C8-N9-C10 121°; C12-C13-N14-N15 -18° | 0.375 |